Calculated vibrations of O=C(Oc1cnc2ncncc2c1B(O)O)[C@@H]1CCNCN1, C12H14BN5O4 (gas phase, harmonic):

Harmonic vibrations (cm^-1): 25, 29, 38, 57, 69, 80, 100, 151, 173, 186, 191, 230, 256, 293, 311, 317, 344, 364, 394, 429, 454, 480, 484, 514, 530, 551, 559, 583, 595, 605, 645, 660, 700, 712, 736, 753, 757, 806, 816, 847, 851, 862, 901, 930, 947, 952, 962, 972, 1010, 1019, 1020, 1040, 1062, 1077, 1086, 1117, 1133, 1150, 1162, 1183, 1194, 1219, 1232, 1275, 1292, 1326, 1331, 1350, 1352, 1369, 1378, 1385, 1397, 1404, 1407, 1430, 1457, 1474, 1480, 1486, 1489, 1499, 1504, 1512, 1602, 1622, 1635, 1830, 3026, 3031, 3044, 3048, 3086, 3101, 3125, 3174, 3193, 3220, 3510, 3511, 3829, 3844
Zero-point energy: 7.620 eV
Entropy at 298.15 K (vibrations below 60 cm^-1 counted as 60): 582.4 J/(mol K)
Rotational constants (GHz): 0.705, 0.144, 0.124